# Computed proton affinities of C1=CN(C2CO2)C=CN1 (isolated molecules, 298.15 K, machine-learned potential, ±2 kJ/mol)

{"ion_formed": "C1=C[NH+](C2CO2)C=CN1", "atom": "N", "proton_affinity_kj_per_mol": 931}
{"ion_formed": "C1=CN(C2CO2)C=C[NH2+]1", "atom": "N", "proton_affinity_kj_per_mol": 912}